**Computed enthalpies of isomers of C12H14O2S (isolated molecules, 298.15 K, from a machine-learned potential, ±0.7 kcal/mol)**

| isomer | ΔH relative to the lowest isomer listed (kcal/mol) |
| --- | --- |
| CS/C(O)=C/C(=O)CCc1ccccc1 | 0.0 |
| CS(=O)(=O)CC#CCCc1ccccc1 | 40.7 |